A relaxed molecule: calculated positions (Å); atoms in the order of the SMILES, hydrogens last

# O=C(COc1ccccc1)/N=C\CCl

Double bonds: O1=C2, N11=C12
Aromatic bonds: C5:C6, C5:C10, C6:C7, C7:C8, C8:C9, C9:C10

atom  x (Å)   y (Å)   z (Å)
O1    3.147   0.153   0.439
C2    2.325   0.476   -0.385
C3    1.685   1.858   -0.396
O4    0.356   1.840   -0.871
C5    -0.552  1.156   -0.115
C6    -1.772  0.885   -0.738
C7    -2.753  0.186   -0.057
C8    -2.534  -0.251  1.249
C9    -1.324  0.030   1.864
C10   -0.324  0.734   1.193
N11   2.012   -0.287  -1.513
C12   1.363   -1.374  -1.489
C13   0.738   -2.018  -0.285
Cl14  0.991   -3.779  -0.381
H15   1.769   2.291   0.600
H16   2.240   2.476   -1.098
H17   -1.920  1.229   -1.752
H18   -3.694  -0.023  -0.547
H19   -3.300  -0.799  1.776
H20   -1.142  -0.299  2.877
H21   0.613   0.929   1.693
H22   1.233   -1.905  -2.429
H23   -0.336  -1.842  -0.274
H24   1.181   -1.663  0.638